## Calculated enthalpies of isomers (gas phase, 298.15 K)

### C15H19N (±3 kJ/mol)

| isomer | ΔH relative to the lowest isomer listed (kJ/mol) |
| --- | --- |
| C#CC[C@@H]1CC[C@@H](c2ccc(N)cc2)CC1 | 160.8 |
| CC(C)(C)c1cccc2cc(C3CC3)[nH]c12 | 84.5 |
| CC(C)c1cccc2ccc(N(C)C)cc12 | 43.2 |
| CC(C)(C)c1ccc2cccc(CN)c2c1 | 0.0 |

### C6H8BrNO (±1.7 kJ/mol)

| isomer | ΔH relative to the lowest isomer listed (kJ/mol) |
| --- | --- |
| C#CCCC(=O)NCBr | 163.6 |
| CC#CCNC(=O)CBr | 155.4 |
| C=C/C=C(\Br)C(=O)CN | 148.4 |
| NC(=O)C1=CCC[C@H]1Br | 0.0 |

### C13H14F3NO2S (±4 kJ/mol)

| isomer | ΔH relative to the lowest isomer listed (kJ/mol) |
| --- | --- |
| FC(F)(F)OCSc1cocc1CCCc1ccc[nH]1 | 53.7 |
| CS[C@]1(C)CNc2c(C(F)F)c(O)c(F)c(C(C)=O)c21 | 0.0 |